Calculated positions (Å), a molecule relaxed and distorted. Atoms in the order of the SMILES, hydrogens last

# C[S@](=O)[C@H](Br)Cc1ccc(C#N)cc1

Relaxed:
atom x y z
C1 -2.097 -0.939 -3.178
S2 -0.840 -0.951 -1.897
O3 -0.585 -2.380 -1.584
C4 -1.918 -0.373 -0.539
Br5 -2.269 1.515 -0.811
C6 -1.276 -0.666 0.813
C7 0.071 -0.030 1.031
C8 1.233 -0.682 0.614
C9 2.476 -0.096 0.799
C10 2.567 1.154 1.413
C11 3.852 1.764 1.610
N12 4.888 2.255 1.769
C13 1.414 1.810 1.843
C14 0.176 1.215 1.651
H15 -2.899 -1.611 -2.877
H16 -2.457 0.073 -3.340
H17 -1.612 -1.316 -4.075
H18 -2.874 -0.885 -0.626
H19 -1.975 -0.344 1.585
H20 -1.185 -1.752 0.873
H21 1.158 -1.651 0.138
H22 3.376 -0.600 0.476
H23 1.494 2.774 2.324
H24 -0.718 1.722 1.987

867.8 kJ/mol higher:
atom x y z
C1 -2.063 -0.879 -3.181
S2 -0.905 -0.970 -1.819
O3 -0.501 -2.445 -1.489
C4 -1.788 -0.356 -0.540
Br5 -2.250 1.500 -0.759
C6 -1.408 -0.711 0.898
C7 0.099 -0.025 1.017
C8 1.304 -0.695 0.683
C9 2.351 -0.002 0.912
C10 2.669 1.088 1.529
C11 3.726 1.735 1.658
N12 4.910 2.157 1.655
C13 1.408 1.922 1.914
C14 0.255 1.058 1.640
H15 -2.980 -1.735 -2.823
H16 -2.405 0.099 -3.458
H17 -1.626 -1.224 -4.023
H18 -2.824 -0.885 -0.603
H19 -1.932 -0.393 1.547
H20 -1.250 -1.962 0.903
H21 1.091 -1.630 0.121
H22 3.340 -0.505 0.564
H23 1.589 2.715 2.322
H24 -0.892 1.711 1.952